# Calculated isomers (gas phase, 298.15 K)

## C7H13O4P (±0.2 kcal/mol)

isomer: relative enthalpy (kcal/mol)
O=P(O)(O)[C@H]1C[C@@H](C2CC2)CO1: 0.5
O=P(O)(O)[C@H]1C[C@H](C2CC2)CO1: 0.0

## C8H11NO2 (±0.5 kcal/mol)

C=CC/C=C(\C1CC1)[N+](=O)[O-]: 117.4
C=C/C=N/OC(=O)CC1CC1: 75.7
Nc1ccc(CCOO)cc1: 69.7
CC(C)[C@H]1COc2cnoc21: 66.7
CC#CCC(=O)/N=C/CCO: 57.0
N#CC[C@H](CC=O)C[C@@H]1CO1: 48.3
O=C[C@H]1CC(=O)N(C2CC2)C1: 29.6
N#CCCC(=O)OCC1CC1: 28.8
COc1cccc(NCO)c1: 23.8
COCc1ccc(C(C)=O)[nH]1: 20.4
CC(=O)O[C@H]1CC[C@@H]1CC#N: 20.3
CC(=O)C1=CCC[C@H]1C(N)=O: 0.0

## C12H16O2S (±0.2 kcal/mol)

C=C[C@H]1CC[C@H]1COc1cc(OC)cs1: 1.3
C=C[C@H]1CC[C@@H]1COc1cc(OC)cs1: 0.0

## C12H22N2O5S (±0.3 kcal/mol)

CN([C@H]1O[C@H]2CCCC[C@]2(S(N)(=O)=O)O1)[C@H]1CCCO1: 5.4
CN([C@H]1O[C@H]2CCCC[C@@]2(S(N)(=O)=O)O1)[C@@H]1CCCO1: 1.5
CN([C@H]1O[C@@H]2CCCC[C@]2(S(N)(=O)=O)O1)[C@@H]1CCCO1: 1.4
CN([C@H]1O[C@@H]2CCCC[C@]2(S(N)(=O)=O)O1)[C@H]1CCCO1: 0.0